Computed vibrations (gas phase, harmonic)

**CC(C)[C@@H]1CC[C@H]2[C@@H]3CCC[C@@H](O)CC[C@@H]3C[C@@H](C(C)C)[C@H]21, C21H38O**

Frequencies (harmonic, cm-1): 33, 47, 69, 86, 94, 113, 124, 160, 172, 181, 194, 195, 212, 223, 228, 237, 240, 248, 258, 285, 301, 307, 326, 342, 360, 371, 406, 409, 417, 430, 437, 452, 481, 512, 522, 530, 536, 610, 643, 668, 689, 762, 773, 820, 825, 850, 859, 870, 871, 897, 907, 925, 931, 932, 936, 954, 959, 965, 974, 976, 990, 1002, 1019, 1035, 1036, 1055, 1058, 1072, 1080, 1089, 1104, 1115, 1122, 1130, 1136, 1145, 1160, 1166, 1173, 1178, 1188, 1200, 1207, 1216, 1224, 1230, 1255, 1266, 1268, 1276, 1285, 1294, 1301, 1314, 1320, 1322, 1331, 1334, 1336, 1347, 1348, 1355, 1358, 1361, 1378, 1380, 1384, 1388, 1393, 1397, 1402, 1404, 1405, 1408, 1412, 1415, 1420, 1421, 1424, 1434, 1483, 1487, 1490, 1490, 1493, 1494, 1497, 1501, 1504, 1508, 1511, 1513, 1515, 1516, 1521, 1525, 2970, 2988, 2998, 3013, 3018, 3019, 3020, 3024, 3027, 3028, 3028, 3030, 3033, 3033, 3038, 3040, 3047, 3055, 3057, 3060, 3061, 3062, 3066, 3073, 3078, 3078, 3090, 3093, 3097, 3099, 3101, 3103, 3105, 3108, 3111, 3121, 3129, 3821
Zero-point energy: 352.2 kcal/mol
Entropy at 298.15 K (vibrations below 60 cm^-1 counted as 60): 640.2 J/(mol K)
Rotational constants (GHz): 0.480, 0.169, 0.138

**CCc1nc(C2CC2)co1, C8H11NO**

Frequencies (harmonic, cm-1): 34, 74, 122, 144, 185, 219, 322, 381, 434, 443, 598, 675, 707, 742, 751, 796, 800, 833, 911, 926, 956, 988, 1004, 1056, 1072, 1087, 1094, 1107, 1128, 1138, 1208, 1210, 1227, 1279, 1319, 1352, 1380, 1404, 1419, 1465, 1486, 1506, 1508, 1515, 1630, 1659, 3049, 3055, 3118, 3130, 3139, 3150, 3152, 3182, 3241, 3253, 3299
Zero-point energy: 111.6 kcal/mol
Entropy at 298.15 K (vibrations below 60 cm^-1 counted as 60): 403.3 J/(mol K)
Rotational constants (GHz): 3.399, 0.751, 0.674

**C[C@@H]1N[C@@H]2C[C@@](F)(OC(=O)c3ccccc3)CC[C@H]2C[C@@H]1CO, C18H24FNO3**

Frequencies (harmonic, cm-1): 17, 27, 38, 52, 67, 98, 118, 148, 160, 177, 201, 214, 229, 248, 266, 272, 283, 306, 317, 323, 353, 382, 387, 410, 428, 439, 450, 483, 485, 506, 538, 560, 576, 620, 624, 669, 690, 698, 719, 748, 784, 814, 817, 840, 859, 867, 881, 896, 921, 956, 958, 959, 979, 1001, 1008, 1015, 1016, 1019, 1032, 1047, 1069, 1087, 1090, 1096, 1098, 1107, 1111, 1132, 1144, 1155, 1172, 1175, 1188, 1194, 1204, 1215, 1237, 1255, 1274, 1279, 1294, 1308, 1320, 1329, 1337, 1338, 1345, 1349, 1368, 1372, 1382, 1390, 1395, 1402, 1406, 1412, 1421, 1436, 1482, 1485, 1485, 1494, 1502, 1505, 1507, 1512, 1520, 1529, 1633, 1651, 1796, 2973, 2993, 3007, 3010, 3014, 3032, 3036, 3037, 3043, 3054, 3055, 3079, 3108, 3113, 3115, 3132, 3156, 3185, 3196, 3205, 3214, 3219, 3488, 3850
Zero-point energy: 252.0 kcal/mol
Entropy at 298.15 K (vibrations below 60 cm^-1 counted as 60): 617.9 J/(mol K)
Rotational constants (GHz): 0.449, 0.132, 0.125

**C[C@@H]1N[C@@H]2C[C@](F)(OC(=O)c3ccccc3)CC[C@H]2C[C@H]1CO, C18H24FNO3**

Frequencies (harmonic, cm-1): 24, 30, 34, 68, 77, 96, 116, 129, 158, 175, 184, 204, 220, 227, 262, 267, 301, 306, 321, 338, 352, 375, 389, 411, 417, 437, 450, 458, 478, 515, 519, 544, 590, 624, 648, 678, 698, 712, 720, 765, 783, 817, 823, 833, 868, 876, 893, 911, 923, 954, 961, 969, 973, 994, 1002, 1011, 1015, 1019, 1042, 1048, 1074, 1079, 1088, 1099, 1106, 1114, 1132, 1142, 1147, 1160, 1174, 1175, 1192, 1196, 1205, 1224, 1241, 1249, 1272, 1297, 1304, 1313, 1320, 1332, 1335, 1341, 1350, 1356, 1368, 1371, 1384, 1390, 1398, 1402, 1412, 1421, 1422, 1428, 1482, 1485, 1486, 1489, 1496, 1502, 1503, 1509, 1527, 1530, 1633, 1651, 1774, 2928, 2953, 2988, 3008, 3010, 3018, 3035, 3037, 3050, 3052, 3066, 3084, 3105, 3108, 3127, 3130, 3132, 3185, 3196, 3205, 3214, 3221, 3499, 3849
Zero-point energy: 252.0 kcal/mol
Entropy at 298.15 K (vibrations below 60 cm^-1 counted as 60): 619.0 J/(mol K)
Rotational constants (GHz): 0.789, 0.098, 0.095

**C[C@@H]1N[C@H]2C[C@@](F)(OC(=O)c3ccccc3)CC[C@@H]2C[C@H]1CO, C18H24FNO3**

Frequencies (harmonic, cm-1): 25, 32, 34, 72, 89, 111, 127, 135, 156, 165, 196, 214, 228, 248, 265, 301, 314, 318, 340, 348, 354, 410, 417, 425, 432, 442, 469, 478, 508, 522, 536, 617, 624, 647, 658, 698, 708, 720, 752, 766, 796, 815, 818, 832, 868, 876, 889, 919, 927, 955, 960, 970, 977, 999, 1002, 1009, 1015, 1018, 1035, 1040, 1047, 1074, 1080, 1097, 1099, 1106, 1122, 1138, 1144, 1152, 1171, 1175, 1186, 1196, 1201, 1221, 1250, 1260, 1287, 1304, 1306, 1314, 1323, 1334, 1337, 1347, 1350, 1366, 1366, 1383, 1390, 1394, 1402, 1406, 1408, 1419, 1423, 1480, 1484, 1486, 1488, 1491, 1494, 1501, 1507, 1515, 1524, 1530, 1633, 1652, 1775, 2975, 2976, 3012, 3023, 3028, 3032, 3036, 3048, 3050, 3061, 3065, 3067, 3085, 3107, 3124, 3127, 3130, 3185, 3196, 3205, 3214, 3221, 3497, 3627
Zero-point energy: 252.8 kcal/mol
Entropy at 298.15 K (vibrations below 60 cm^-1 counted as 60): 607.4 J/(mol K)
Rotational constants (GHz): 0.659, 0.113, 0.108

**O=C(Nc1ccc[nH]1)[C@@]12CCC[C@H]1[C@@H](F)CS2, C12H15FN2OS**

Frequencies (harmonic, cm-1): 33, 46, 75, 100, 116, 130, 165, 210, 226, 250, 267, 315, 342, 370, 384, 403, 477, 504, 560, 590, 620, 630, 654, 667, 676, 722, 727, 759, 769, 773, 794, 827, 847, 865, 898, 902, 917, 932, 970, 988, 997, 1016, 1037, 1046, 1066, 1090, 1104, 1115, 1144, 1150, 1202, 1214, 1218, 1245, 1253, 1274, 1279, 1290, 1311, 1313, 1325, 1337, 1344, 1387, 1421, 1431, 1473, 1477, 1484, 1497, 1511, 1518, 1559, 1648, 1698, 3002, 3062, 3071, 3078, 3080, 3090, 3121, 3137, 3141, 3150, 3248, 3261, 3282, 3567, 3620
Zero-point energy: 164.2 kcal/mol
Entropy at 298.15 K (vibrations below 60 cm^-1 counted as 60): 508.3 J/(mol K)
Rotational constants (GHz): 0.766, 0.308, 0.277